## Geometry (computed, gas phase, Å, at the energy minimum)

### CS(=O)(=O)C(=N)Cc1ccc(C#N)cc1, C10H10N2O2S

25
CS(=O)(=O)C(=N)Cc1ccc(C#N)cc1 C10H10N2O2S
C 0.3541 -1.2401 1.9073
C 1.1027 -0.0482 -0.1593
H 0.6186 3.3055 -0.4349
H -2.1768 0.2585 1.4020
H -0.3308 -1.2239 3.6577
N 0.5218 -1.0025 3.1364
H 2.3448 -0.8210 1.4175
H 0.2579 0.2685 -3.4348
C 1.4381 -1.0902 0.8777
H -1.5975 -0.1766 -0.2443
O -1.9485 -2.2948 2.5250
C -2.1072 -0.5224 0.6495
C 0.3962 1.8894 -2.0347
C 0.0206 2.8853 -2.9966
C 1.0278 1.2963 0.2090
O -0.9663 -2.8424 0.2914
H -3.0977 -0.9038 0.4075
H 1.5868 -2.0554 0.3944
C 0.8266 -0.4116 -1.4756
C 0.4756 0.5494 -2.4147
C 0.6772 2.2648 -0.7184
N -0.2890 3.6886 -3.7713
S -1.2438 -1.9014 1.3387
H 0.8678 -1.4539 -1.7607
H 1.2411 1.5818 1.2311

Rotational constants (GHz): 1.205, 0.300, 0.283

### C=C(C)/C=C/[C@@H]1C[C@@H]1c1ccc(N)cc1, C14H17N

32
C=C(C)/C=C/[C@@H]1C[C@@H]1c1ccc(N)cc1 C14H17N
H -3.0701 -1.1352 0.0101
H 1.9771 2.0991 -1.6186
C -1.1636 0.9755 -0.7456
H 1.9767 -0.6150 2.6532
C 2.0543 -0.7333 1.5798
H -4.8614 1.0913 1.9706
H 3.1763 -2.6972 2.8229
H -1.0141 -0.0931 -0.6411
C -2.9956 -0.5945 0.9544
C 1.7172 0.1605 -0.6505
H 0.6304 1.5913 -3.6442
H -3.7640 -0.9688 1.6267
C 0.4508 1.0063 -2.7550
N 2.9007 -2.9856 1.8989
H 3.0114 -2.9846 -0.7574
H -2.3211 2.6410 -0.2226
C -2.1869 1.5690 -0.1137
C -3.1510 0.8825 0.7413
H 3.5723 -3.6230 1.5046
C 1.2785 1.2755 -1.5369
C 2.2170 -1.0325 -1.1663
C 2.5540 -1.9269 1.0533
C 1.6459 0.2904 0.7380
H -2.0181 -0.8246 1.3809
C -0.1831 1.6967 -1.5691
C -4.1405 1.5745 1.3265
H 1.2474 1.2023 1.1635
C 2.6316 -2.0643 -0.3321
H -0.3618 2.7588 -1.6707
H -4.2429 2.6398 1.1692
H 0.1496 -0.0169 -2.9309
H 2.2829 -1.1592 -2.2391

Rotational constants (GHz): 0.835, 0.354, 0.275

### C=C(C)/C=C/[C@@H]1C[C@H]1c1ccc(N)cc1, C14H17N

32
C=C(C)/C=C/[C@@H]1C[C@H]1c1ccc(N)cc1 C14H17N
H 5.9224 1.7922 -1.4788
H -0.2654 1.2784 -0.5036
C -4.3039 -0.6918 1.3073
H 4.6389 1.3032 -2.7176
H 5.5800 1.4264 0.8240
H -2.1615 1.8836 0.7897
C -3.5845 -1.6852 0.6410
C -0.0015 -0.5087 -1.7513
C 1.9994 -0.1655 -0.1182
C 4.1666 0.9053 -0.6973
C -0.5265 0.2291 -0.5477
C -1.8294 -0.1077 0.0726
C -2.5554 0.8764 0.7427
C 4.5940 0.9758 0.7387
H -4.3097 1.3796 1.8691
H 0.4207 -1.6389 0.0830
H -6.1124 -0.2090 2.0853
H -5.9933 -1.7810 1.5767
H 3.8912 1.5673 1.3265
C -2.3710 -1.3942 0.0344
C 2.8648 0.3244 -1.0174
H 2.2658 -0.1533 0.9330
C 0.6632 -0.7143 -0.4272
N -5.4982 -0.9980 1.9709
H -1.8436 -2.1904 -0.4754
H 2.6082 0.2955 -2.0709
H 4.6300 -0.0195 1.1833
H 0.5138 0.0725 -2.5008
C -3.7716 0.5958 1.3514
H -3.9784 -2.6929 0.6016
C 4.9538 1.3591 -1.6845
H -0.6067 -1.3142 -2.1405

Rotational constants (GHz): 2.056, 0.197, 0.191

### C=C(C)/C=C\[C@@H]1C[C@@H]1c1ccc(N)cc1, C14H17N

32
C=C(C)/C=C\[C@@H]1C[C@@H]1c1ccc(N)cc1 C14H17N
H -1.3599 -2.0686 -2.3869
C 0.7508 -0.0940 2.3672
H 1.7592 -0.4906 2.4143
H 2.3705 0.6106 4.3023
H -2.4622 0.6603 -0.7675
H -1.9302 0.4647 1.5699
C -2.1720 -1.2680 0.2305
H 2.7623 0.3546 -4.8165
H 0.3372 1.6130 -1.0471
N 2.3602 -0.5237 -4.5340
C 1.3377 -0.4008 -3.5875
H 0.5143 -1.1942 0.6402
C 1.3124 0.6834 -2.7070
C -0.9103 1.4671 3.6039
C -0.6111 -1.2918 -2.4705
H -1.1347 2.0925 2.7397
H 1.2159 1.7327 5.2119
C -1.7042 -0.0827 -0.5509
C -1.3677 -0.1935 0.9317
H -1.6617 -2.2051 0.0573
C -0.6458 -0.2130 -1.5909
H 0.3724 -2.2402 -4.1266
H 2.0702 1.4526 -2.7861
H -3.2209 -1.3536 0.4704
C 0.3639 -1.3898 -3.4566
C 1.3935 1.0677 4.3787
C 0.0144 -0.5135 1.3218
C 0.4369 0.8165 3.4699
H -1.7015 0.7222 3.6886
C 0.3342 0.7716 -1.7282
H -0.9353 2.0936 4.4931
H 2.1113 -1.0799 -5.3350

Rotational constants (GHz): 1.165, 0.284, 0.248

### C=C(C)/C=C\[C@@H]1C[C@H]1c1ccc(N)cc1, C14H17N

32
C=C(C)/C=C\[C@@H]1C[C@H]1c1ccc(N)cc1 C14H17N
C -1.5217 1.8264 -0.9686
N 0.6597 -0.3483 5.0449
C -0.2655 -1.8966 1.8148
C 0.4986 -1.5511 -0.5314
H 2.6250 -1.1232 -0.9959
C 1.5068 -0.0162 2.7922
H 0.3357 -1.0919 5.6413
H -0.9653 -2.6348 1.4438
H -1.7324 2.7578 -0.4605
H 1.7799 -2.1590 -2.2364
H 1.5391 0.0147 5.3740
C -1.6844 3.0004 -3.1493
H -1.3977 0.9420 -0.3597
H -2.5095 2.8305 -3.8434
H -0.2397 -1.2954 -3.3621
H -0.8046 3.2333 -3.7509
C 0.5793 -1.2460 0.9162
C -1.1781 0.5379 -3.0464
H -0.2066 -2.3324 -0.7837
H -0.9028 -2.1394 3.8481
H 2.1385 0.2330 0.7739
C -1.4475 1.7800 -2.3053
C 0.5903 -0.4204 -1.5486
C 1.4654 -0.2991 1.4345
C 0.6597 -0.6767 3.6836
H 0.7796 0.5494 -1.1082
H 2.1999 0.7266 3.1667
H -1.7292 0.4176 -3.9733
C -0.3071 -0.4277 -2.7134
H -1.9248 3.8645 -2.5337
C 1.6903 -1.4349 -1.4390
C -0.2310 -1.6210 3.1758

Rotational constants (GHz): 1.088, 0.292, 0.257

### CC(=O)N[C@@H]1C[C@@H](Br)OC1=O, C6H8BrNO3

19
CC(=O)N[C@@H]1C[C@@H](Br)OC1=O C6H8BrNO3
C 2.5974 1.1892 -1.4740
H 2.7757 0.9077 -2.5079
C -0.2546 -0.1318 0.6011
H 0.3284 -0.7319 1.3069
H -3.3110 -1.4006 0.3991
C 1.6420 0.1986 -0.8632
H 3.5450 1.1263 -0.9421
O -1.0578 1.8071 1.8403
O -2.4146 0.0502 1.5018
H 0.6091 1.7036 0.0976
N 0.5967 0.7321 -0.1676
C -1.2307 0.7139 1.3959
C -2.3375 -1.1839 0.8174
C -1.1926 -1.0460 -0.1733
Br -1.9964 -2.6223 2.0988
O 1.7718 -1.0060 -0.9814
H -1.5548 -0.5268 -1.0622
H 2.2307 2.2118 -1.4304
H -0.7470 -1.9913 -0.4570

Rotational constants (GHz): 1.462, 0.427, 0.355